**Molecules in contact, computed (isolated molecules, best geometry found, against the relaxed molecules far apart, ±0.004 eV)**

pair                            interaction energy (eV)
O/C=C/C=N/S with methanol (CO)  -0.260
CCCN=O with c1cnc[nH]1          -0.249